Bond strengths, calculated (gas phase, 298.15 K, machine-learned potential, ±0.03 eV)

COC(=O)CC(=O)Nc1cccc(C)c1:

bond: radicals formed, bond dissociation enthalpy (eV)
C-O: methyl radical ([CH3]) + Cc1cccc(NC(=O)CC([O])=O)c1, 3.921
C-O: methoxy radical (C[O]) + Cc1cccc(NC(=O)C[C]=O)c1, 4.423
C-C: CO[C]=O + [CH2]C(=O)Nc1cccc(C)c1, 3.936
C-C: [CH2]C(=O)OC + Cc1cccc(N[C]=O)c1, 3.666
C-N: COC(=O)C[C]=O + Cc1cccc([NH])c1, 3.771
C-N: COC(=O)CC([NH])=O + Cc1c[c]ccc1, 4.901
C-C: COC(=O)CC(=O)Nc1c[c]ccc1 + methyl radical ([CH3]), 4.475
C-H: [CH2]OC(=O)CC(=O)Nc1cccc(C)c1 + hydrogen atom ([H]), 4.341
C-H: COC(=O)[CH]C(=O)Nc1cccc(C)c1 + hydrogen atom ([H]), 3.994
N-H: COC(=O)CC(=O)[N]c1cccc(C)c1 + hydrogen atom ([H]), 4.286
C-H: COC(=O)CC(=O)Nc1[c]ccc(C)c1 + hydrogen atom ([H]), 4.932
C-H: COC(=O)CC(=O)Nc1c[c]cc(C)c1 + hydrogen atom ([H]), 4.879
C-H: COC(=O)CC(=O)Nc1cc[c]c(C)c1 + hydrogen atom ([H]), 4.913
C-H: [CH2]c1cccc(NC(=O)CC(=O)OC)c1 + hydrogen atom ([H]), 3.891
C-H: COC(=O)CC(=O)Nc1[c]c(C)ccc1 + hydrogen atom ([H]), 4.908

COC(=O)CC(=O)Nc1cccc(C2CC2)c1:

C-O: methyl radical ([CH3]) + [O]C(=O)CC(=O)Nc1cccc(C2CC2)c1, 3.919
C-O: methoxy radical (C[O]) + O=[C]CC(=O)Nc1cccc(C2CC2)c1, 4.436
C-C: CO[C]=O + [CH2]C(=O)Nc1cccc(C2CC2)c1, 3.950
C-C: [CH2]C(=O)OC + O=[C]Nc1cccc(C2CC2)c1, 3.668
C-N: COC(=O)C[C]=O + [NH]c1cccc(C2CC2)c1, 3.794
C-N: COC(=O)CC([NH])=O + [c]1cccc(C2CC2)c1, 4.918
C-C: COC(=O)CC(=O)Nc1c[c]ccc1 + [CH]1CC1, 4.898
C-H: [CH2]OC(=O)CC(=O)Nc1cccc(C2CC2)c1 + hydrogen atom ([H]), 4.339
C-H: COC(=O)[CH]C(=O)Nc1cccc(C2CC2)c1 + hydrogen atom ([H]), 3.990
N-H: COC(=O)CC(=O)[N]c1cccc(C2CC2)c1 + hydrogen atom ([H]), 4.324
C-H: COC(=O)CC(=O)Nc1[c]ccc(C2CC2)c1 + hydrogen atom ([H]), 4.938
C-H: COC(=O)CC(=O)Nc1c[c]cc(C2CC2)c1 + hydrogen atom ([H]), 4.886
C-H: COC(=O)CC(=O)Nc1cc[c]c(C2CC2)c1 + hydrogen atom ([H]), 4.909
C-H: COC(=O)CC(=O)Nc1cccc([C]2CC2)c1 + hydrogen atom ([H]), 4.258
C-H: COC(=O)CC(=O)Nc1cccc(C2[CH]C2)c1 + hydrogen atom ([H]), 4.690
C-H: COC(=O)CC(=O)Nc1[c]c(C2CC2)ccc1 + hydrogen atom ([H]), 4.876